**Conformers (computed, isolated molecules, atoms numbered as in the SMILES, hydrogens last, from a machine-learned potential, ±0.1 kcal/mol)**

**C[Si](C)(C)[C@H]1CCC=C[C@@H]1Oc1ccccc1**

conformer	shape	relative energy (kcal/mol)
1	C1-Si2-C5-C6 38°; C9-C10-O11-C12 81°; C10-O11-C12-C13 177°	0.00
2	C1-Si2-C5-C6 171°; C9-C10-O11-C12 80°; C10-O11-C12-C13 -4°	0.16
3	C1-Si2-C5-C6 -81°; C9-C10-O11-C12 162°; C10-O11-C12-C13 -4°	0.70
4	C1-Si2-C5-C6 -84°; C9-C10-O11-C12 76°; C10-O11-C12-C13 -180°	1.63

**C[Si](C)(C)[C@H]1CCC=C[C@H]1S**

conformer	shape	relative energy (kcal/mol)
1	C1-Si2-C5-C6 -166°; C9-C10-S11-H29 52°	0.00
2	C1-Si2-C5-C6 -169°; C9-C10-S11-H29 -158°	0.96
3	C1-Si2-C5-C6 35°; C9-C10-S11-H29 -174°	2.67
4	C1-Si2-C5-C6 151°; C9-C10-S11-H29 -58°	3.07